## Computed bond dissociation enthalpy by substituent (isolated molecules, 298.15 K, ±0.6 kcal/mol)

substituent,molecule,product,bond dissociation enthalpy (kcal/mol)
hydroxy,O=[N+]([O-])C1CCN(O)CC1,O=[N+]([O-])C1[CH]CN(O)CC1 + [H],101.3
cyclopropyl,O=[N+]([O-])C1CCN(C2CC2)CC1,O=[N+]([O-])C1[CH]CN(C2CC2)CC1 + [H],100.8
ethyl,CCN1CCC([N+](=O)[O-])CC1,CCN1C[CH]C([N+](=O)[O-])CC1 + [H],102.2
acetoxy,CC(=O)ON1CCC([N+](=O)[O-])CC1,CC(=O)ON1C[CH]C([N+](=O)[O-])CC1 + [H],100.6
chloro,O=[N+]([O-])C1CCN(Cl)CC1,O=[N+]([O-])C1[CH]CN(Cl)CC1 + [H],101.2

substituent,molecule,product,bond dissociation enthalpy (kcal/mol)
ethyl,CCc1ccc2ccc(C(=O)OC)nc2c1,CCc1[c]cc2ccc(C(=O)OC)nc2c1 + [H],112.7
formyl,COC(=O)c1ccc2ccc(C=O)cc2n1,COC(=O)c1ccc2c[c]c(C=O)cc2n1 + [H],115.1
tert-butyl,COC(=O)c1ccc2ccc(C(C)(C)C)cc2n1,COC(=O)c1ccc2c[c]c(C(C)(C)C)cc2n1 + [H],111.5
methyl,COC(=O)c1ccc2ccc(C)cc2n1,COC(=O)c1ccc2c[c]c(C)cc2n1 + [H],112.8
methoxycarbonyl,COC(=O)c1ccc2ccc(C(=O)OC)nc2c1,COC(=O)c1[c]cc2ccc(C(=O)OC)nc2c1 + [H],114.5